**Interaction energies of O=NCCCCl and methyl formate (COC=O), C···O (calculated, gas phase, molecules kept rigid in the shapes that they have in contact, zero with the same shapes far apart, from a machine-learned potential, ±0.4 kJ/mol)**

distance (Å): interaction energy (kJ/mol)
2.70: -11
2.90: -19
3.10: -21
3.30: -20
3.50: -18
3.80: -14
4.10: -11
4.60: -7
5.10: -5
6.10: -2
7.10: -1
9.10: -1